Computed conformers (gas phase, atoms numbered as in the SMILES, hydrogens last, ±0.1 kcal/mol)

COC(=O)CNCC#N:

conformer  shape                                                                   ΔE (kcal/mol)
1          C1-O2-C3-O4 1°; O2-C3-C5-N6 -161°; C3-C5-N6-C7 -163°; C5-N6-C7-C8 58°   0.00
2          C1-O2-C3-O4 -1°; O2-C3-C5-N6 171°; C3-C5-N6-C7 -68°; C5-N6-C7-C8 -68°   0.09
3          C1-O2-C3-O4 -2°; O2-C3-C5-N6 -160°; C3-C5-N6-C7 87°; C5-N6-C7-C8 -49°   0.36
4          C1-O2-C3-O4 1°; O2-C3-C5-N6 -171°; C3-C5-N6-C7 68°; C5-N6-C7-C8 -180°   0.92
5          C1-O2-C3-O4 1°; O2-C3-C5-N6 -159°; C3-C5-N6-C7 -159°; C5-N6-C7-C8 -67°  1.44

O=C1C[C@@H](Br)CCN1S:

conformer  shape               ΔE (kcal/mol)
1          C7-N8-S9-H17 162°   0.00
2          C7-N8-S9-H17 -164°  0.13
3          C7-N8-S9-H17 92°    2.66
4          C7-N8-S9-H17 -93°   3.40

OCC[C@@H]1CNCN1:

conformer  shape                                                                                 ΔE (kcal/mol)
1          H9-O1-C2-C3 42°; O1-C2-C3-C4 -71°; C2-C3-C4-C5 176°; hydrogen bond O1-H···N8 1.98 Å   0.00
2          H9-O1-C2-C3 51°; O1-C2-C3-C4 -64°; C2-C3-C4-C5 -175°; hydrogen bond O1-H···N8 2.06 Å  0.81
3          H9-O1-C2-C3 -39°; O1-C2-C3-C4 69°; C2-C3-C4-C5 60°; hydrogen bond O1-H···N8 1.94 Å    1.23
4          H9-O1-C2-C3 69°; O1-C2-C3-C4 -62°; C2-C3-C4-C5 63°; hydrogen bond O1-H···N6 1.94 Å    1.83
5          H9-O1-C2-C3 71°; O1-C2-C3-C4 -66°; C2-C3-C4-C5 66°; hydrogen bond O1-H···N6 1.94 Å    2.71

COc1cccc(O)c1:

conformer  shape                                  ΔE (kcal/mol)
1          C1-O2-C3-C4 -180°; C6-C7-O8-H16 1°     0.00
2          C1-O2-C3-C4 1°; C6-C7-O8-H16 0°        0.25
3          C1-O2-C3-C4 -179°; C6-C7-O8-H16 -180°  0.65